Computed tautomeric equilibria (gas phase, 298.15 K, machine-learned potential, ±0.4 kcal/mol):

tautomer A	tautomer B	ΔH (A to B) (kcal/mol)	ΔG (A to B) (kcal/mol)
NC1=NOCC1	N=C1CCON1	9.5	9.7
NC1=NOCC1	NC1=CCON1	17.7	17.6
CP(C)c1nnc[nH]1	CP(C)c1ncn[nH]1	-5.7	-5.6
CP(C)c1nnc[nH]1	CP(C)c1nc[nH]n1	-3.8	-3.8
Oc1cscc1Br	O=C1CSC=C1Br	2.4	2.0
N#CC=CC(=O)CC#N	N#CC=CC(O)=CC#N	-0.6	0.2
Cc1cc(S)no1	Cc1cc(=S)[nH]o1	8.9	9.3
CC#CCCC(=O)O	CC#CCC=C(O)O	24.2	24.6
CC(=O)c1c[nH]cn1	C=C(O)C1C=NC=N1	33.3	33.9
CC(=O)c1c[nH]cn1	C=C(O)c1cnc[nH]1	13.3	13.7
CC(=O)c1c[nH]cn1	C=C(O)c1c[nH]cn1	11.1	11.8
CC(=O)c1c[nH]cn1	CC(=O)c1cnc[nH]1	-1.6	-1.8
O=CCSC[N+](=O)[O-]	O=CCSC=[N+]([O-])O	10.9	11.2
O=CCSC[N+](=O)[O-]	[O-][N+](O)=CSC=CO	14.4	15.0
O=CCSC[N+](=O)[O-]	O=[N+]([O-])CSC=CO	5.1	5.1